**Calculated binding of pairs of molecules (isolated molecules, best geometry found, against the relaxed molecules far apart, ±0.4 kJ/mol)**

pair                                binding energy (kJ/mol)  closest contact
OCC/C=C/Br with thiophene, c1ccsc1  20.3                     H···C 2.46 Å

22
OCC/C=C/Br and c1ccsc1, binding energy 20.3 kJ/mol
O 0.12 -0.30 1.95
C -0.71 0.83 1.75
C 0.09 2.04 1.28
C 0.73 1.81 -0.06
C 0.48 2.58 -1.11
Br 1.28 2.30 -2.80
H -0.01 -0.92 1.23
H -1.51 0.61 1.04
H -1.17 1.07 2.71
H -0.56 2.91 1.24
H 0.87 2.23 2.02
H 1.41 0.98 -0.15
H -0.19 3.43 -1.10
C 0.88 -2.20 -1.12
C 0.03 -2.91 -0.22
C -1.27 -2.48 -0.29
S -1.46 -1.23 -1.45
C 0.20 -1.27 -1.85
H 1.94 -2.38 -1.21
H 0.36 -3.69 0.45
H -2.12 -2.84 0.26
H 0.60 -0.58 -2.58